# Electron affinities of radicals, calculated (gas phase, 298.15 K, ±0.5 kcal/mol)

radical	anion	electron affinity (kcal/mol)
[CH2]C(=O)c1c[nH]c2cc(-c3ccccc3)ccc12	[CH2-]C(=O)c1c[nH]c2cc(-c3ccccc3)ccc12	44.7
CC(=O)C1=C[N]c2cc(-c3ccccc3)ccc21	CC(=O)c1c[n-]c2cc(-c3ccccc3)ccc12	72.8
COC[N]C(=O)C[N+](=O)[O-]	COC[N-]C(=O)C[N+](=O)[O-]	81.7
N#C[CH]c1ccn[nH]1	N#C[CH-]c1ccn[nH]1	47.9
N#CCC1=CC=N[N]1	N#CCc1ccn[n-]1	77.3